# Reaction thermochemistry (computed, gas phase, 298.15 K, from a machine-learned potential, ±3 kJ/mol)

| reaction | type | reaction enthalpy (kJ/mol) | Gibbs energy of reaction (kJ/mol) |
| --- | --- | --- | --- |
| CCc1ccc(C(C)(C)C)[nH]1 + chlorine, ClCl → CCc1cc(Cl)c(C(C)(C)C)[nH]1 + hydrogen chloride, Cl | chlorination of the aromatic ring | -115.4 | -112.1 |
| CCc1ccc(C(C)(C)C)[nH]1 + chlorine, ClCl → CC(C)(C)c1ccc(CCCl)[nH]1 + hydrogen chloride, Cl | chlorination of a saturated carbon | -126.2 | -122.3 |
| CCc1ccc(C(C)C)[nH]1 + nitric acid, O[N+](=O)[O-] → CCc1cc([N+](=O)[O-])c(C(C)C)[nH]1 + water, O | nitration of the aromatic ring with nitric acid | -138.9 | -130.9 |
| CCc1ccc(C(C)C)[nH]1 + chlorine, ClCl → CCc1cc(Cl)c(C(C)C)[nH]1 + hydrogen chloride, Cl | chlorination of the aromatic ring | -119.2 | -117.7 |
| CCc1ccc(C)[nH]1 + chlorine, ClCl → CCc1[nH]c(C)cc1Cl + hydrogen chloride, Cl | chlorination of the aromatic ring | -119.8 | -118.1 |
| CCc1ccc(C)[nH]1 + chlorine, ClCl → Cc1ccc(CCCl)[nH]1 + hydrogen chloride, Cl | chlorination of a saturated carbon | -125.3 | -121.4 |
| CCc1ccc(Cl)[nH]1 + chlorine, ClCl → CC(Cl)c1ccc(Cl)[nH]1 + hydrogen chloride, Cl | chlorination of a saturated carbon | -129.3 | -125.1 |
| CCc1ccc(Cl)[nH]1 + chlorine, ClCl → CCc1cc(Cl)c(Cl)[nH]1 + hydrogen chloride, Cl | chlorination of the aromatic ring | -111.5 | -109.6 |